Bonds broken and formed (computed, gas phase, 298.15 K, bond dissociation enthalpies in kJ/mol, ±2 kJ/mol):

COC(=O)c1cc(CCCCC2CCCC2C(=O)OC)cs1 + ClCl → Cl + COC(=O)c1cc(CCCCC2CCCC2C(=O)OC)c(Cl)s1: ΔH -100 kJ/mol
  broken: H-C in COC(=O)c1cc(CCCCC2CCCC2C(=O)OC)cs1 496, Cl-Cl in ClCl 242
  formed: H-Cl in Cl 431, C-Cl in COC(=O)c1cc(CCCCC2CCCC2C(=O)OC)c(Cl)s1 407

Oc1ccc(C2CC2)cn1 + Cl → Clc1ccc(C2CC2)cn1 + O: ΔH 23 kJ/mol
  broken: C-O in Oc1ccc(C2CC2)cn1 478, Cl-H in Cl 431
  formed: C-Cl in Clc1ccc(C2CC2)cn1 390, O-H in O 496

C#Cc1cccc(N)c1 + O → C#Cc1cc(N)cc(O)c1 + [H][H]: ΔH 65 kJ/mol
  broken: C-H in C#Cc1cccc(N)c1 472, O-H in O 496
  formed: C-O in C#Cc1cc(N)cc(O)c1 468, H-H in [H][H] 435